# Enthalpies of homolysis (calculated, isolated molecules, 298.15 K, machine-learned potential, ±0.6 kcal/mol)

## C=Cc1ccnc(C(C)(C)C)n1

bond: radicals formed | enthalpy of homolysis (kcal/mol)
C-C: vinyl radical, [CH]=C + CC(C)(C)c1n[c]ccn1 | 111.6
C-C: C=Cc1ccn[c]n1 + tert-butyl radical, C[C](C)C | 98.3
C-C: C=Cc1ccnc([C](C)C)n1 + methyl radical, [CH3] | 75.7
C-H: [CH]=Cc1ccnc(C(C)(C)C)n1 + hydrogen atom, [H] | 111.4
C-H: C=[C]c1ccnc(C(C)(C)C)n1 + hydrogen atom, [H] | 106.9
C-H: C=Cc1[c]cnc(C(C)(C)C)n1 + hydrogen atom, [H] | 114.0
C-H: C=Cc1c[c]nc(C(C)(C)C)n1 + hydrogen atom, [H] | 105.5
C-H: [CH2]C(C)(C)c1nccc(C=C)n1 + hydrogen atom, [H] | 102.3

## CC(=O)C1CCCC(C(C)(C)C)C1

C-C: methyl radical, [CH3] + CC(C)(C)C1CCCC([C]=O)C1 | 83.8
C-C: acetyl radical, C[C]=O + CC(C)(C)C1C[CH]CCC1 | 82.4
C-C: CC(=O)C1C[CH]CCC1 + tert-butyl radical, C[C](C)C | 83.2
C-C: C[C](C)C1CCCC(C(C)=O)C1 + methyl radical, [CH3] | 85.5
C-H: [CH2]C(=O)C1CCCC(C(C)(C)C)C1 + hydrogen atom, [H] | 96.0
C-H: CC(=O)[C]1CCCC(C(C)(C)C)C1 + hydrogen atom, [H] | 88.4
C-H: CC(=O)C1[CH]CCC(C(C)(C)C)C1 + hydrogen atom, [H] | 99.0
C-H: CC(=O)C1C[CH]CC(C(C)(C)C)C1 + hydrogen atom, [H] | 98.8
C-H: CC(=O)C1CC[CH]C(C(C)(C)C)C1 + hydrogen atom, [H] | 98.6
C-H: CC(=O)C1CCC[C](C(C)(C)C)C1 + hydrogen atom, [H] | 97.4
C-H: [CH2]C(C)(C)C1CCCC(C(C)=O)C1 + hydrogen atom, [H] | 101.6
C-H: CC(=O)C1[CH]C(C(C)(C)C)CCC1 + hydrogen atom, [H] | 98.2